Conformers of C[Si](C)(C)[C@H]1CCC=C[C@@H]1C(F)F (computed, isolated molecules, atoms numbered as in the SMILES, hydrogens last, machine-learned potential, ±0.4 kJ/mol)

conformer,shape,ΔE (kJ/mol)
1,C1-Si2-C5-C6 159°; C9-C10-C11-F12 55°,0.0
2,C1-Si2-C5-C6 159°; C9-C10-C11-F12 -72°,3.8
3,C1-Si2-C5-C6 23°; C9-C10-C11-F12 174°,6.7
4,C1-Si2-C5-C6 175°; C9-C10-C11-F12 179°,9.6